Acidities, computed (isolated molecules, 298.15 K, machine-learned potential, ±0.5 kcal/mol)

COC(C)CCCN

| ion formed | atom | deprotonation enthalpy (kcal/mol) |
| --- | --- | --- |
| COC(C)CCC[NH-] | N | 393.3 |

CC(=O)Oc1ccncc1Cl

| ion formed | atom | deprotonation enthalpy (kcal/mol) |
| --- | --- | --- |
| [CH2-]C(=O)Oc1ccncc1Cl | C | 351.9 |